**Bonds broken and formed (calculated, gas phase, 298.15 K, bond dissociation enthalpies in kJ/mol, ±3 kJ/mol)**

CC(=O)Nc1ccc2ccc(C(C)C)cc2n1 + hydrogen peroxide (OO) → CC(C)c1ccc2ccc(O)nc2c1 + CC(=O)NO
Broken: C-N in CC(=O)Nc1ccc2ccc(C(C)C)cc2n1 460.5, O-O in hydrogen peroxide (OO) 209.5
Formed: C-O in CC(C)c1ccc2ccc(O)nc2c1 480.7, N-O in CC(=O)NO 294.1
ΔH = 670.0 - 774.8 = -104.8 kJ/mol